Conformers (computed, isolated molecules, atoms numbered as in the SMILES, hydrogens last, ±0.1 kcal/mol)

**COC/C=N\C(=O)CC=O**

conformer: shape | ΔE (kcal/mol)
- 1: C1-O2-C3-C4 171°; O2-C3-C4-N5 -28°; C4-N5-C6-O7 -83°; N5-C6-C8-C9 -133°; C6-C8-C9-O10 144° | 0.00
- 2: C1-O2-C3-C4 -78°; O2-C3-C4-N5 -39°; C4-N5-C6-O7 -78°; N5-C6-C8-C9 -134°; C6-C8-C9-O10 142° | 0.62
- 3: C1-O2-C3-C4 75°; O2-C3-C4-N5 -153°; C4-N5-C6-O7 -59°; N5-C6-C8-C9 -74°; C6-C8-C9-O10 -4° | 1.00
- 4: C1-O2-C3-C4 178°; O2-C3-C4-N5 -162°; C4-N5-C6-O7 -59°; N5-C6-C8-C9 -78°; C6-C8-C9-O10 -4° | 1.17
- 5: C1-O2-C3-C4 151°; O2-C3-C4-N5 -31°; C4-N5-C6-O7 -78°; N5-C6-C8-C9 -165°; C6-C8-C9-O10 -142° | 1.40

**COC(CSC)(OC)c1ccc(F)cc1**

- 1: C1-O2-C3-C4 52°; O2-C3-C4-S5 55°; C3-C4-S5-C6 91°; O2-C3-O7-C8 -55°; O2-C3-C9-C10 164° | 0.00
- 2: C1-O2-C3-C4 178°; O2-C3-C4-S5 -173°; C3-C4-S5-C6 -175°; O2-C3-O7-C8 61°; O2-C3-C9-C10 -43° | 0.96
- 3: C1-O2-C3-C4 57°; O2-C3-C4-S5 173°; C3-C4-S5-C6 -93°; O2-C3-O7-C8 -53°; O2-C3-C9-C10 153° | 1.44
- 4: C1-O2-C3-C4 59°; O2-C3-C4-S5 -80°; C3-C4-S5-C6 -86°; O2-C3-O7-C8 -54°; O2-C3-C9-C10 -20° | 2.65
- 5: C1-O2-C3-C4 173°; O2-C3-C4-S5 63°; C3-C4-S5-C6 177°; O2-C3-O7-C8 60°; O2-C3-C9-C10 -31° | 3.48

**CC(C)N1CCC[C@H]1S(=O)(=O)NCCOc1nnn(C#N)n1**

- 1: C1-C2-N4-C5 -64°; C7-C8-S9-O10 51°; C8-S9-N12-C13 158°; S9-N12-C13-C14 71°; N12-C13-C14-O15 59° | 0.00
- 2: C1-C2-N4-C5 59°; C7-C8-S9-O10 -57°; C8-S9-N12-C13 94°; S9-N12-C13-C14 80°; N12-C13-C14-O15 177° | 0.94
- 3: C1-C2-N4-C5 55°; C7-C8-S9-O10 178°; C8-S9-N12-C13 99°; S9-N12-C13-C14 -114°; N12-C13-C14-O15 -64° | 0.98
- 4: C1-C2-N4-C5 -64°; C7-C8-S9-O10 47°; C8-S9-N12-C13 165°; S9-N12-C13-C14 -161°; N12-C13-C14-O15 -59° | 1.31
- 5: C1-C2-N4-C5 -70°; C7-C8-S9-O10 -72°; C8-S9-N12-C13 151°; S9-N12-C13-C14 -162°; N12-C13-C14-O15 61° | 2.66

**CC(C)(CBr)c1ccccc1CO**

- 1: C1-C2-C4-Br5 -177°; C1-C2-C6-C7 -111°; C10-C11-C12-O13 -84°; C11-C12-O13-H28 -31° | 0.00
- 2: C1-C2-C4-Br5 -178°; C1-C2-C6-C7 -95°; C10-C11-C12-O13 118°; C11-C12-O13-H28 -171° | 1.88
- 3: C1-C2-C4-Br5 -178°; C1-C2-C6-C7 85°; C10-C11-C12-O13 -114°; C11-C12-O13-H28 57° | 1.89
- 4: C1-C2-C4-Br5 57°; C1-C2-C6-C7 -146°; C10-C11-C12-O13 -116°; C11-C12-O13-H28 176° | 2.08
- 5: C1-C2-C4-Br5 -175°; C1-C2-C6-C7 -108°; C10-C11-C12-O13 19°; C11-C12-O13-H28 -172° | 2.31

**O=Cc1cccc(C[C@H]2CO2)c1**

- 1: O1-C2-C3-C4 -179°; C6-C7-C8-C9 -76°; C7-C8-C9-C10 -21° | 0.00
- 2: O1-C2-C3-C4 180°; C6-C7-C8-C9 70°; C7-C8-C9-C10 -146° | 0.10
- 3: O1-C2-C3-C4 0°; C6-C7-C8-C9 -111°; C7-C8-C9-C10 -146° | 0.26
- 4: O1-C2-C3-C4 179°; C6-C7-C8-C9 -93°; C7-C8-C9-C10 92° | 0.74
- 5: O1-C2-C3-C4 1°; C6-C7-C8-C9 -97°; C7-C8-C9-C10 94° | 0.88

**CSc1ccncc1CO**

- 1: C1-S2-C3-C4 7°; C7-C8-C9-O10 -105°; C8-C9-O10-H19 -64° | 0.00
- 2: C1-S2-C3-C4 0°; C7-C8-C9-O10 -1°; C8-C9-O10-H19 178° | 0.96
- 3: C1-S2-C3-C4 67°; C7-C8-C9-O10 115°; C8-C9-O10-H19 76° | 2.23